Enthalpies of isomers (computed, isolated molecules, 298.15 K):

C8H14OS (±0.2 kcal/mol):

| isomer | ΔH relative to the lowest isomer listed (kcal/mol) |
| --- | --- |
| C=C[C@@H](S)C[C@@H](C=C)OC | 0.9 |
| C=C[C@@H](S)C[C@H](C=C)OC | 0.0 |

C11H16N2 (±0.6 kcal/mol):

| isomer | ΔH relative to the lowest isomer listed (kcal/mol) |
| --- | --- |
| NN1CCC(c2ccccc2)CC1 | 23.7 |
| C=CC[C@@H](CN)Cc1ccncc1 | 21.5 |
| C=C(C)C[C@@H](CN)c1ccncc1 | 18.8 |
| c1ccc(CN2CCNCC2)cc1 | 16.5 |
| NC1CCN(c2ccccc2)CC1 | 7.8 |
| N[C@@H]1CCC[C@H](c2ccccc2)N1 | 0.0 |

C11H18O (±0.2 kcal/mol):

| isomer | ΔH relative to the lowest isomer listed (kcal/mol) |
| --- | --- |
| C=C[C@@H](CC)O/C=C\C1CCC1 | 0.1 |
| C=C[C@@H](CC)O/C=C/C1CCC1 | 0.0 |

C19H23NO2S (±1 kcal/mol):

| isomer | ΔH relative to the lowest isomer listed (kcal/mol) |
| --- | --- |
| O=S(=O)(c1ccc(CCC2CCCCC2)cc1)c1ccccn1 | 6.3 |
| CO[C@@H](Cc1ccc2c(c1)SCCC2)Cc1cccc(CO)n1 | 3.4 |
| COC(=O)c1cccc(/C=C(\c2ccc(SC)[nH]2)C(C)(C)C)c1 | 0.0 |

C11H9ClO3 (±0.7 kcal/mol):

| isomer | ΔH relative to the lowest isomer listed (kcal/mol) |
| --- | --- |
| O=C[C@@H](O)/C=C\C(=O)c1ccc(Cl)cc1 | 21.5 |
| O=CCC(=O)C(=O)Cc1ccc(Cl)cc1 | 14.2 |
| O=CC(=O)CCC(=O)c1ccc(Cl)cc1 | 10.7 |
| COC(=O)C(=C=O)Cc1ccc(Cl)cc1 | 10.6 |
| O=C/C(O)=C/C(=O)Cc1ccc(Cl)cc1 | 10.3 |
| O=C=C(CC(=O)O)Cc1ccc(Cl)cc1 | 5.8 |
| O=C=C(CCC(=O)O)c1ccc(Cl)cc1 | 2.5 |
| O=C(O)/C=C/C(=O)Cc1ccc(Cl)cc1 | 0.0 |

C10H17FO (±0.2 kcal/mol):

| isomer | ΔH relative to the lowest isomer listed (kcal/mol) |
| --- | --- |
| CC(=O)[C@@H]1CCCCCC[C@@H]1F | 1.3 |
| CC(=O)[C@@H]1CCCCCC[C@H]1F | 0.0 |

C8H10O2S (±0.5 kcal/mol):

| isomer | ΔH relative to the lowest isomer listed (kcal/mol) |
| --- | --- |
| COc1cccc([S@@](C)=O)c1 | 11.4 |
| C[S@@](=O)c1cccc(CO)c1 | 6.1 |
| COCc1ccc(C(C)=O)s1 | 0.0 |

C12H12N2O2 (±0.3 kcal/mol):

| isomer | ΔH relative to the lowest isomer listed (kcal/mol) |
| --- | --- |
| N#Cc1ccc([C@@H]2C(=O)N[C@@H]2CCO)cc1 | 0.0 |
| N#Cc1ccc([C@@H]2C(=O)N[C@H]2CCO)cc1 | 0.0 |